## Conformers, computed (isolated molecules, atoms numbered as in the SMILES, hydrogens last, ±0.4 kJ/mol)

### Fc1ccc([C@H]2CCC=C[C@H]2S)cc1

{"conformer": "1", "shape": "C4-C5-C6-C7 -25°; C10-C11-S12-H25 -167°", "delta_e_kj_per_mol": 0.0}
{"conformer": "2", "shape": "C4-C5-C6-C7 150°; C10-C11-S12-H25 37°", "delta_e_kj_per_mol": 3.6}
{"conformer": "3", "shape": "C4-C5-C6-C7 -78°; C10-C11-S12-H25 67°", "delta_e_kj_per_mol": 8.9}
{"conformer": "4", "shape": "C4-C5-C6-C7 -87°; C10-C11-S12-H25 -75°", "delta_e_kj_per_mol": 12.0}
{"conformer": "5", "shape": "C4-C5-C6-C7 -85°; C10-C11-S12-H25 178°", "delta_e_kj_per_mol": 15.5}

### Fc1ccc([C@H]2CCC=C[C@@H]2S)cc1

{"conformer": "1", "shape": "C4-C5-C6-C7 -60°; C10-C11-S12-H25 176°", "delta_e_kj_per_mol": 0.0}
{"conformer": "2", "shape": "C4-C5-C6-C7 -93°; C10-C11-S12-H25 -50°", "delta_e_kj_per_mol": 3.1}
{"conformer": "3", "shape": "C4-C5-C6-C7 -93°; C10-C11-S12-H25 163°", "delta_e_kj_per_mol": 4.1}
{"conformer": "4", "shape": "C4-C5-C6-C7 -60°; C10-C11-S12-H25 53°", "delta_e_kj_per_mol": 5.2}
{"conformer": "5", "shape": "C4-C5-C6-C7 86°; C10-C11-S12-H25 40°", "delta_e_kj_per_mol": 7.9}

### N#C[C@H]1C=CCC[C@@H]1C(F)F

{"conformer": "1", "shape": "C7-C8-C9-F10 60°", "delta_e_kj_per_mol": 0.0}
{"conformer": "2", "shape": "C7-C8-C9-F10 58°", "delta_e_kj_per_mol": 3.3}
{"conformer": "3", "shape": "C7-C8-C9-F10 -62°", "delta_e_kj_per_mol": 7.4}
{"conformer": "4", "shape": "C7-C8-C9-F10 -71°", "delta_e_kj_per_mol": 9.3}

### N#C[C@H]1C=CCC[C@H]1CCO

{"conformer": "1", "shape": "C7-C8-C9-C10 176°; C8-C9-C10-O11 53°; C9-C10-O11-H24 175°", "delta_e_kj_per_mol": 0.0}
{"conformer": "2", "shape": "C7-C8-C9-C10 176°; C8-C9-C10-O11 52°; C9-C10-O11-H24 67°", "delta_e_kj_per_mol": 1.9}
{"conformer": "3", "shape": "C7-C8-C9-C10 -69°; C8-C9-C10-O11 -59°; C9-C10-O11-H24 -177°", "delta_e_kj_per_mol": 3.4}
{"conformer": "4", "shape": "C7-C8-C9-C10 -70°; C8-C9-C10-O11 -58°; C9-C10-O11-H24 -68°", "delta_e_kj_per_mol": 4.9}
{"conformer": "5", "shape": "C7-C8-C9-C10 -179°; C8-C9-C10-O11 174°; C9-C10-O11-H24 65°", "delta_e_kj_per_mol": 5.8}

### N#C[C@H]1C=CCC[C@@H]1CCO

{"conformer": "1", "shape": "C7-C8-C9-C10 71°; C8-C9-C10-O11 58°; C9-C10-O11-H24 61°", "delta_e_kj_per_mol": 0.0}
{"conformer": "2", "shape": "C7-C8-C9-C10 61°; C8-C9-C10-O11 54°; C9-C10-O11-H24 174°", "delta_e_kj_per_mol": 1.8}
{"conformer": "3", "shape": "C7-C8-C9-C10 -45°; C8-C9-C10-O11 -61°; C9-C10-O11-H24 -174°", "delta_e_kj_per_mol": 2.1}
{"conformer": "4", "shape": "C7-C8-C9-C10 70°; C8-C9-C10-O11 179°; C9-C10-O11-H24 -62°", "delta_e_kj_per_mol": 3.5}
{"conformer": "5", "shape": "C7-C8-C9-C10 58°; C8-C9-C10-O11 57°; C9-C10-O11-H24 177°", "delta_e_kj_per_mol": 3.5}

### N#C[C@H]1C=CCC[C@H]1CN

{"conformer": "1", "shape": "C7-C8-C9-N10 -179°; C8-C9-N10-H21 77°", "delta_e_kj_per_mol": 0.0}
{"conformer": "2", "shape": "C7-C8-C9-N10 -67°; C8-C9-N10-H21 168°", "delta_e_kj_per_mol": 3.7}
{"conformer": "3", "shape": "C7-C8-C9-N10 178°; C8-C9-N10-H21 -70°", "delta_e_kj_per_mol": 4.1}
{"conformer": "4", "shape": "C7-C8-C9-N10 42°; C8-C9-N10-H21 73°", "delta_e_kj_per_mol": 8.6}
{"conformer": "5", "shape": "C7-C8-C9-N10 48°; C8-C9-N10-H21 -59°", "delta_e_kj_per_mol": 8.7}